Bond lengths and angles of C=CC[C@@H]1O[C@H]1Cl, computed (isolated molecules, atoms numbered as in the SMILES, hydrogens last)

bond: length (Å)
- C1=C2: 1.332
- C2-C3: 1.497
- C3-C4: 1.506
- C4-O5: 1.446
- O5-C6: 1.399
- C6-Cl7: 1.753
- C6-C4: 1.455

angle: value (degrees)
- C1-C2-C3: 124.0
- C2-C3-C4: 113.7
- C3-C4-O5: 116.9
- C3-C4-C6: 123.0
- O5-C4-C6: 57.7
- C4-O5-C6: 61.5
- O5-C6-Cl7: 116.5
- O5-C6-C4: 60.9
- Cl7-C6-C4: 120.2